Geometry (calculated, isolated molecules, Å, at the energy minimum)

51
C18H28N4O
H 0.2143 -2.8238 2.4633
C -3.6423 -0.2287 -0.1122
C 1.2710 -1.1025 3.1286
C 0.6077 -1.5829 0.7356
H -1.3617 -0.6823 -3.8345
H 1.6603 2.6382 -2.3291
N 1.6637 0.8020 5.1171
H 3.5939 3.6730 -0.0684
H -0.6636 -0.1051 1.6320
C -2.4505 -1.8195 -1.6335
C 0.1373 0.7021 -3.0964
C 3.7651 3.0658 -0.9555
H -2.0189 0.6640 -2.9341
H -0.1165 -1.8611 4.5972
C -1.1968 -0.0496 -2.9612
O 3.0440 0.9678 -0.0648
H 3.5924 3.6719 -1.8416
C 2.1715 -0.0719 2.9300
C 2.8698 1.8561 -0.8884
H -2.5139 -2.3893 -2.5633
C -1.1006 -0.0164 -0.4478
H -3.9563 -0.3951 -2.2325
C 0.6098 -1.0935 4.3591
C 2.3248 0.8497 3.9617
C 0.8641 0.7672 -1.7615
H -4.5814 -1.7557 -1.3230
H 1.8999 -2.7720 1.9793
N 0.7931 -0.1868 5.3154
C -2.4347 0.7000 -0.1783
H 3.0133 1.6783 3.8674
H -2.3156 -2.5506 -0.8315
C -1.2199 -0.9113 -1.6993
N 1.8620 1.8115 -1.7944
H -0.0470 1.7218 -3.4420
N -0.0979 1.0483 -0.7040
H 0.4164 1.2303 0.1507
H 0.5350 -2.4065 0.0229
H 1.4086 -0.9274 0.3892
H 4.7992 2.7329 -0.9375
H -4.5480 0.3612 0.0361
C -0.7109 -0.8209 0.8036
H -0.3421 -1.5622 -1.7420
H -3.5646 -0.8973 0.7486
H -1.5109 -1.5193 1.0607
H -2.3312 1.2710 0.7475
H 0.7897 0.2215 -3.8261
C -3.7472 -1.0558 -1.3874
C 1.0022 -2.1617 2.0971
H 2.7300 0.0416 2.0101
H 1.4191 -0.1601 -1.5903
H -2.5856 1.4330 -0.9727
SMILES: CC(=O)N[C@@H]1CC[C@@H]2CCCC[C@]2(CCCc2ccnnc2)N1

18
C7H9NO
H -1.3017 2.5099 -1.1535
H -0.3410 2.1508 0.2771
C -0.7113 -0.5912 0.2579
H -1.0259 -2.6531 -0.6312
H -2.0766 1.8262 0.2726
H -0.0221 0.3919 -1.5032
O 1.5644 -2.9854 0.5082
H 0.6113 -0.6251 2.0537
C 2.5842 1.0058 0.1086
C -0.9064 0.4017 -0.8647
C -1.1719 1.8039 -0.3357
N -0.4534 -1.9713 -0.1621
H 3.3551 1.6492 -0.2358
C 1.7178 0.2688 0.5067
C 0.6853 -0.6358 0.9677
H -1.5282 -0.5207 0.9793
H -1.7484 0.0669 -1.4751
C 0.7689 -2.0926 0.4295
SMILES: C#C[C@@H]1C(=O)N[C@@H]1CC

18
C7H9NO
H -0.2277 1.5471 1.3961
N -1.4791 -0.8147 0.9630
H 2.1055 -2.7954 -2.4030
C 0.5203 -0.9081 0.3752
C 0.3781 2.1736 -0.5857
H 1.2563 -0.3849 0.9860
H -2.4598 -0.8341 1.1877
H 0.0170 2.1209 -1.6125
H -1.5630 1.9238 0.3221
C 1.6556 -2.2513 -1.6105
H 1.3681 1.7176 -0.5604
C 1.1507 -1.6400 -0.7029
C -0.7007 -0.0052 0.0203
H 0.4849 3.2232 -0.3202
H -1.0165 -0.1446 -1.0148
C -0.5745 1.4611 0.3640
O -0.4312 -2.6879 1.9364
C -0.4840 -1.7010 1.2591
SMILES: C#C[C@@H]1C(=O)N[C@H]1CC